**Calculated conformers (isolated molecules, atoms numbered as in the SMILES, hydrogens last, ±0.4 kJ/mol)**

C=CCC(=O)C(=O)OC

{"conformer": "1", "shape": "C1-C2-C3-C4 -103°; C2-C3-C4-O5 -102°; C3-C4-C6-O7 24°; C4-C6-O8-C9 -179°", "relative_energy_kj_per_mol": 0.0}
{"conformer": "2", "shape": "C1-C2-C3-C4 -103°; C2-C3-C4-O5 -100°; C3-C4-C6-O7 21°; C4-C6-O8-C9 -179°", "relative_energy_kj_per_mol": 0.0}
{"conformer": "3", "shape": "C1-C2-C3-C4 127°; C2-C3-C4-O5 4°; C3-C4-C6-O7 0°; C4-C6-O8-C9 180°", "relative_energy_kj_per_mol": 0.2}
{"conformer": "4", "shape": "C1-C2-C3-C4 109°; C2-C3-C4-O5 -113°; C3-C4-C6-O7 8°; C4-C6-O8-C9 -180°", "relative_energy_kj_per_mol": 0.2}

C=CCC(=O)C(F)F

{"conformer": "1", "shape": "C1-C2-C3-C4 -126°; C2-C3-C4-O5 -8°; C3-C4-C6-F7 -62°", "relative_energy_kj_per_mol": 0.0}
{"conformer": "2", "shape": "C1-C2-C3-C4 -126°; C2-C3-C4-O5 1°; C3-C4-C6-F7 -54°", "relative_energy_kj_per_mol": 0.2}
{"conformer": "3", "shape": "C1-C2-C3-C4 110°; C2-C3-C4-O5 -91°; C3-C4-C6-F7 69°", "relative_energy_kj_per_mol": 3.5}
{"conformer": "4", "shape": "C1-C2-C3-C4 18°; C2-C3-C4-O5 -83°; C3-C4-C6-F7 -49°", "relative_energy_kj_per_mol": 6.8}
{"conformer": "5", "shape": "C1-C2-C3-C4 130°; C2-C3-C4-O5 9°; C3-C4-C6-F7 -142°", "relative_energy_kj_per_mol": 7.0}

C=CCC(=O)C1CCC1

{"conformer": "1", "shape": "C1-C2-C3-C4 -133°; C2-C3-C4-O5 -18°; C3-C4-C6-C7 -81°", "relative_energy_kj_per_mol": 0.0}
{"conformer": "2", "shape": "C1-C2-C3-C4 120°; C2-C3-C4-O5 73°; C3-C4-C6-C7 69°", "relative_energy_kj_per_mol": 1.2}
{"conformer": "3", "shape": "C1-C2-C3-C4 130°; C2-C3-C4-O5 27°; C3-C4-C6-C7 -67°", "relative_energy_kj_per_mol": 1.4}

C=CCC(=O)C[C@H]1CO1

{"conformer": "1", "shape": "C1-C2-C3-C4 -111°; C2-C3-C4-O5 -104°; C3-C4-C6-C7 83°; C4-C6-C7-C8 -146°", "relative_energy_kj_per_mol": 0.0}
{"conformer": "2", "shape": "C1-C2-C3-C4 127°; C2-C3-C4-O5 10°; C3-C4-C6-C7 83°; C4-C6-C7-C8 -145°", "relative_energy_kj_per_mol": 0.6}
{"conformer": "3", "shape": "C1-C2-C3-C4 -124°; C2-C3-C4-O5 -7°; C3-C4-C6-C7 -95°; C4-C6-C7-C8 -34°", "relative_energy_kj_per_mol": 0.9}
{"conformer": "4", "shape": "C1-C2-C3-C4 -114°; C2-C3-C4-O5 -92°; C3-C4-C6-C7 -170°; C4-C6-C7-C8 95°", "relative_energy_kj_per_mol": 1.1}
{"conformer": "5", "shape": "C1-C2-C3-C4 -129°; C2-C3-C4-O5 -20°; C3-C4-C6-C7 171°; C4-C6-C7-C8 94°", "relative_energy_kj_per_mol": 2.3}